# Isomers (computed, isolated molecules, 298.15 K, ±0.2 kcal/mol)

## C5H9ClO

isomer,ΔH relative to the lowest isomer listed (kcal/mol)
CO[C@@H]1CC[C@H]1Cl,0.0
CO[C@@H]1CC[C@@H]1Cl,2.5

## C7H14BrN3O2

isomer,ΔH relative to the lowest isomer listed (kcal/mol)
CC(=O)[C@@]1(Br)O[C@@H](CNN)CN1C,0.0
CC(=O)[C@@]1(Br)O[C@H](CNN)CN1C,0.4